Tautomers (computed, gas phase, 298.15 K, machine-learned potential, ±1.9 kJ/mol)

tautomer A	tautomer B	ΔH (A to B) (kJ/mol)	ΔG (A to B) (kJ/mol)
CSC(=N)C(O)OCCN	CSC(N)C(=O)OCCN	-71.9	-69.7
CSC(N)=C(O)OCCN	CSC(N)C(=O)OCCN	-90.6	-89.5
CSC(N)=C(O)OCCO	CSC(N)C(=O)OCCO	-80.9	-80.4
CSC(=N)C(O)OCCO	CSC(N)C(=O)OCCO	-63.3	-65.5